# Calculated bond lengths and angles of O=C(F)CCC(=O)c1ccc([N+](=O)[O-])cc1 (gas phase, atoms numbered as in the SMILES, hydrogens last)

| bond | length (Å) |
| --- | --- |
| O1=C2 | 1.183 |
| C2-F3 | 1.346 |
| C2-C4 | 1.497 |
| C4-C5 | 1.515 |
| C5-C6 | 1.515 |
| C6=O7 | 1.213 |
| C6-C8 | 1.496 |
| C8:C9 | 1.396 |
| C9:C10 | 1.385 |
| C10:C11 | 1.388 |
| C11-N12 | 1.471 |
| N12=O13 | 1.221 |
| N12-O14 | 1.222 |
| C11:C15 | 1.384 |
| C15:C16 | 1.389 |
| C16:C8 | 1.395 |

| angle | value (degrees) |
| --- | --- |
| O1-C2-F3 | 120.7 |
| O1-C2-C4 | 128.3 |
| F3-C2-C4 | 110.9 |
| C2-C4-C5 | 111.3 |
| C4-C5-C6 | 111.3 |
| C5-C6-O7 | 120.7 |
| C5-C6-C8 | 118.7 |
| O7-C6-C8 | 120.5 |
| C6-C8-C9 | 118.0 |
| C6-C8-C16 | 122.1 |
| C9-C8-C16 | 119.9 |
| C8-C9-C10 | 120.4 |
| C9-C10-C11 | 118.3 |
| C10-C11-N12 | 118.7 |